Enthalpies of isomers of C9H20BNO2, computed (gas phase, 298.15 K, machine-learned potential, ±1 kJ/mol)

isomer: ΔH relative to the lowest isomer listed (kJ/mol)
- C[C@H]1CC[C@H](B(O)O)[C@@H](N(C)C)C1: 0.0
- C[C@H]1CC[C@@H](B(O)O)[C@@H](N(C)C)C1: 2.0
- C[C@H]1CC[C@@H](B(O)O)[C@H](N(C)C)C1: 26.8
- C[C@H]1CC[C@H](B(O)O)[C@H](N(C)C)C1: 44.6